Reaction thermochemistry, computed (gas phase, 298.15 K, from a machine-learned potential, ±3 kJ/mol)

| reaction | ΔH (kJ/mol) | ΔG (kJ/mol) |
| --- | --- | --- |
| COC(=O)CC=CCC1CC1 + chlorine, ClCl → COC(=O)CC=CCC1(Cl)CC1 + hydrogen chloride, Cl | -127.7 | -123.3 |
| COC(=O)CC=CCC1CC1 + water, O → COC(=O)CC(O)CCC1CC1 | -47.1 | 4.0 |
| COC(=O)CC=CCC1CC1 + 1,3-butadiene, C=CC=C → COC(=O)CC1CC=CCC1CC1CC1 | -163.0 | -97.6 |
| COC(=O)CC=CCC1CC1 + hydrogen, [H][H] → COC(=O)CCCCC1CC1 | -120.5 | -84.8 |
| COC(=O)CC=CCC1CC1 + chlorine, ClCl → O=C(CC=CCC1CC1)OCCl + hydrogen chloride, Cl | -112.0 | -109.6 |
| COC(=O)CC=CCC1CC1 + hydrogen, [H][H] → CCCCC=CCC(=O)OC | -151.2 | -119.5 |
| COC(=O)CC=CCC1CC1 + hydrogen chloride, Cl → COC(=O)CC(Cl)CCC1CC1 | -67.0 | -20.5 |
| COC(=O)CC=CCC1CC1 + hydrogen bromide, Br → COC(=O)CC(Br)CCC1CC1 | -74.9 | -28.1 |
| COC(=O)CC=CCC=[N+]=[N-] + hydrogen bromide, Br → COC(=O)CCC(Br)CC=[N+]=[N-] | -81.3 | -32.9 |
| COC(=O)CC=CCC=[N+]=[N-] + chlorine, ClCl → COC(=O)CC=CC(Cl)C=[N+]=[N-] + hydrogen chloride, Cl | -124.9 | -122.6 |
| COC(=O)CC=CCC=[N+]=[N-] + hydrogen chloride, Cl → COC(=O)CC(Cl)CCC=[N+]=[N-] | -65.4 | -15.8 |
| COC(=O)CC=CCC=[N+]=[N-] + water, O → COC(=O)CC=CCCO + nitrogen, N#N | -250.9 | -242.6 |
| COC(=O)CC=CCC=[N+]=[N-] + hydrogen chloride, Cl → COC(=O)CCC(Cl)CC=[N+]=[N-] | -73.4 | -25.9 |
| COC(=O)CC=CCC=[N+]=[N-] + chlorine, ClCl → COC(=O)C(Cl)C=CCC=[N+]=[N-] + hydrogen chloride, Cl | -107.6 | -104.9 |
| COC(=O)CC=CCC=[N+]=[N-] + hydrogen, [H][H] → COC(=O)CCCCC=[N+]=[N-] | -122.0 | -81.9 |
| COC(=O)CC=CCC=[N+]=[N-] + hydrogen bromide, Br → COC(=O)CC(Br)CCC=[N+]=[N-] | -75.4 | -26.7 |
| COC(=O)CC=CCCN + hydrogen bromide, Br → COC(=O)CC(Br)CCCN | -74.5 | -25.8 |
| COC(=O)CC=CCCN + 1,3-butadiene, C=CC=C → COC(=O)CC1CC=CCC1CCN | -156.4 | -92.1 |
| COC(=O)CC=CCCN + chlorine, ClCl → COC(=O)CC=CC(Cl)CN + hydrogen chloride, Cl | -130.1 | -126.6 |
| COC(=O)CC=CCCN + water, O → COC(=O)CC(O)CCCN | -50.4 | 1.4 |
| COC(=O)CC=CCCN + methane, C → CCC=CCCN + methyl formate, COC=O | 39.5 | 29.4 |
| COC(=O)CC=CCCN + hydrogen chloride, Cl → COC(=O)CCC(Cl)CCN | -72.1 | -23.3 |
| COC(=O)CC=CCCN + chlorine, ClCl → COC(=O)CC=CCC(N)Cl + hydrogen chloride, Cl | -148.3 | -145.8 |
| COC(=O)CC=CCCN + hydrogen bromide, Br → COC(=O)CCC(Br)CCN | -75.8 | -30.4 |
| COC(=O)CC=CCCc1ccccc1 + hydrogen, [H][H] → COC(=O)CCCCCc1ccccc1 | -118.2 | -79.2 |
| COC(=O)CC=CCCc1ccccc1 + hydrogen bromide, Br → COC(=O)CCC(Br)CCc1ccccc1 | -76.9 | -30.9 |
| COC(=O)CC=CCCc1ccccc1 + bromine, BrBr → COC(=O)CC(Br)C(Br)CCc1ccccc1 | -116.5 | -66.5 |
| COC(=O)CC=CCCc1ccccc1 + nitric acid, O[N+](=O)[O-] → COC(=O)CC=CCCc1ccccc1[N+](=O)[O-] + water, O | -116.1 | -107.0 |
| COC(=O)CC=CCCc1ccccc1 + chlorine, ClCl → O=C(CC=CCCc1ccccc1)OCCl + hydrogen chloride, Cl | -120.4 | -116.2 |
| COC(=O)CC=CCCc1ccccc1 + chlorine, ClCl → COC(=O)CC=CCCc1ccccc1Cl + hydrogen chloride, Cl | -127.1 | -121.5 |
| COC(=O)CC=CCCc1ccccc1 + water, O → COC(=O)CC(O)CCCc1ccccc1 | -51.2 | -2.9 |
| COC(=O)CC=CCCc1ccccc1 + 1,3-butadiene, C=CC=C → COC(=O)CC1CC=CCC1CCc1ccccc1 | -159.3 | -95.6 |
| COC(=O)CC=CCCl + hydrogen, [H][H] → COC(=O)CCCCCl | -126.9 | -88.1 |
| COC(=O)CC=CCCl + water, O → COC(=O)CC=CCO + hydrogen chloride, Cl | 23.1 | 31.4 |
| COC(=O)CC=CCCl + chlorine, ClCl → O=C(CC=CCCl)OCCl + hydrogen chloride, Cl | -110.6 | -108.3 |
| COC(=O)CC=CCCl + methane, C → CCC=CCCl + methyl formate, COC=O | 36.5 | 27.8 |
| COC(=O)CC=CCCl + water, O → methanol, CO + O=C(O)CC=CCCl | 20.8 | 15.3 |
| COC(=O)CC=CCCl + bromine, BrBr → COC(=O)CC(Br)C(Br)CCl | -120.0 | -67.9 |
| COC(=O)CC=CCCl + chlorine, ClCl → COC(=O)CC=CC(Cl)Cl + hydrogen chloride, Cl | -111.3 | -108.0 |
| COC(=O)CC=CCCl + hydrogen bromide, Br → COC(=O)CCC(Br)CCl | -76.5 | -27.1 |
| COC(=O)CC=CCF + hydrogen, [H][H] → COC(=O)CCCCF | -129.0 | -90.4 |
| COC(=O)CC=CCF + bromine, BrBr → COC(=O)CC(Br)C(Br)CF | -117.4 | -65.6 |
| COC(=O)CC=CCF + 1,3-butadiene, C=CC=C → COC(=O)CC1CC=CCC1CF | -173.2 | -105.7 |
| COC(=O)CC=CCF + hydrogen chloride, Cl → COC(=O)CCC(Cl)CF | -70.4 | -21.8 |
| COC(=O)CC=CCF + hydrogen chloride, Cl → COC(=O)CC(Cl)CCF | -70.1 | -21.3 |
| COC(=O)CC=CCF + methane, C → CC=CCF + methyl acetate, COC(C)=O | 5.0 | -5.7 |
| COC(=O)CC=CCF + water, O → COC(=O)CCC(O)CF | -56.9 | -7.0 |
| COC(=O)CC=CCF + methane, C → C=CCF + CCC(=O)OC | 16.3 | 8.7 |
| COC(=O)CC=CCN[N+](=O)[O-] + hydrogen bromide, Br → COC(=O)CC(Br)CCN[N+](=O)[O-] | -68.3 | -24.7 |
| COC(=O)CC=CCN[N+](=O)[O-] + methane, C → C=CCC(=O)OC + CCN[N+](=O)[O-] | 23.4 | 9.5 |
| COC(=O)CC=CCN[N+](=O)[O-] + water, O → COC(=O)CCC(O)CN[N+](=O)[O-] | -55.2 | -7.5 |
| COC(=O)CC=CCN[N+](=O)[O-] + chlorine, ClCl → COC(=O)CC=CC(Cl)N[N+](=O)[O-] + hydrogen chloride, Cl | -114.8 | -116.3 |
| COC(=O)CC=CCN[N+](=O)[O-] + methane, C → CC=CCC(=O)OC + CN[N+](=O)[O-] | 21.0 | 6.0 |
| COC(=O)CC=CCN[N+](=O)[O-] + chlorine, ClCl → O=C(CC=CCN[N+](=O)[O-])OCCl + hydrogen chloride, Cl | -112.3 | -109.5 |
| COC(=O)CC=CCN[N+](=O)[O-] + bromine, BrBr → COC(=O)CC(Br)C(Br)CN[N+](=O)[O-] | -118.3 | -69.7 |
| COC(=O)CC=CCN[N+](=O)[O-] + hydrogen, [H][H] → COC(=O)CCCCN[N+](=O)[O-] | -121.9 | -84.7 |
| COC(=O)CC=CCOC(C)=O + water, O → COC(=O)CCC(O)COC(C)=O | -54.8 | -3.0 |
| COC(=O)CC=CCOC(C)=O + chlorine, ClCl → COC(=O)CC=CCOC(=O)CCl + hydrogen chloride, Cl | -96.6 | -91.8 |
| COC(=O)CC=CCOC(C)=O + hydrogen chloride, Cl → COC(=O)CCC(Cl)COC(C)=O | -69.0 | -21.0 |
| COC(=O)CC=CCOC(C)=O + hydrogen chloride, Cl → COC(=O)CC(Cl)CCOC(C)=O | -68.3 | -20.7 |
| COC(=O)CC=CCOC(C)=O + water, O → acetic acid, CC(=O)O + COC(=O)CC=CCO | 13.7 | 12.7 |
| COC(=O)CC=CCOC(C)=O + hydrogen, [H][H] → COC(=O)CCCCOC(C)=O | -128.2 | -85.2 |
| COC(=O)CC=CCOC(C)=O + 1,3-butadiene, C=CC=C → COC(=O)CC1CC=CCC1COC(C)=O | -178.4 | -108.6 |
| COC(=O)CC=CCOC(C)=O + water, O → COC(=O)CC(O)CCOC(C)=O | -61.0 | -11.1 |